**Isomers, computed (gas phase, 298.15 K)**

C6H12O3 (±1.7 kJ/mol)

isomer        ΔH relative to the lowest isomer listed (kJ/mol)
COCCOCC(C)=O  58.8
CC(=O)CCOCCO  0.0

C8H17N2O2P (±1 kJ/mol)

isomer                   ΔH relative to the lowest isomer listed (kJ/mol)
CO/C(CNC(C)=O)=N\CP(C)C  10.0
CO/C(CNC(C)=O)=N/CP(C)C  0.0

C5H6 (±0.6 kJ/mol)

isomer     ΔH relative to the lowest isomer listed (kJ/mol)
C#C/C=C/C  1.7
C#C/C=C\C  0.0

C12H17N (±1 kJ/mol)

isomer                  ΔH relative to the lowest isomer listed (kJ/mol)
CC(C)c1cccc(/C=C\CN)c1  7.5
CC(C)c1cccc(/C=C/CN)c1  0.0

C12H15F3O2 (±3 kJ/mol)

isomer                         ΔH relative to the lowest isomer listed (kJ/mol)
COC(CC(F)(F)F)(OC)c1ccc(C)cc1  0.0
CCCOCOCc1ccc(C(F)(F)F)cc1      12.8

C15H19FO (±1.1 kJ/mol)

isomer                                    ΔH relative to the lowest isomer listed (kJ/mol)
CC(C)(C)[C@@H]1CC[C@H](c2ccc(F)cc2)C1=O   0.0
CC(C)(C)[C@@H]1CC[C@@H](c2ccc(F)cc2)C1=O  0.4